Bonds broken and formed, computed (gas phase, 298.15 K, bond dissociation enthalpies in kJ/mol, machine-learned potential, ±2 kJ/mol):

CCCNC(=O)CF + hydrogen, [H][H] → propane, CCC + NC(=O)CF: ΔH -54.3 kJ/mol
  broken: C-N in CCCNC(=O)CF 421.0, H-H in hydrogen, [H][H] 435.4
  formed: C-H in propane, CCC 424.1, N-H in NC(=O)CF 486.6

Oc1cc(C2CC2)ccn1 + hydrogen chloride, Cl → Oc1nccc(C2CC2)c1Cl + hydrogen, [H][H]: ΔH 76.2 kJ/mol
  broken: C-H in Oc1cc(C2CC2)ccn1 478.8, Cl-H in hydrogen chloride, Cl 431.1
  formed: C-Cl in Oc1nccc(C2CC2)c1Cl 398.3, H-H in hydrogen, [H][H] 435.4